Bonds broken and formed (calculated, isolated molecules, 298.15 K, bond dissociation enthalpies in kJ/mol, ±2 kJ/mol)

C#CCC(C)OS(C)(=O)=O + ClCl (chlorine) → CCl (chloromethane) + C#CCC(Cl)OS(C)(=O)=O; broken C-C in C#CCC(C)OS(C)(=O)=O 386.7, Cl-Cl in ClCl (chlorine) 242.0; formed C-Cl in CCl (chloromethane) 349.7, C-Cl in C#CCC(Cl)OS(C)(=O)=O 341.8; ΔH 628.7 - 691.5 = -62.8 kJ/mol

CNCC1CC1 + BrBr (bromine) → BrCNCC1CC1 + Br (hydrogen bromide); broken C-H in CNCC1CC1 386.2, Br-Br in BrBr (bromine) 192.5; formed C-Br in BrCNCC1CC1 288.9, H-Br in Br (hydrogen bromide) 364.7; ΔH 578.7 - 653.6 = -74.9 kJ/mol